**Conformers (computed, isolated molecules, atoms numbered as in the SMILES, hydrogens last, machine-learned potential, ±0.004 eV)**

**O=C(Nc1cnsn1)c1nnsn1**

conformer	shape	ΔE (eV)
1	O1-C2-N3-C4 0°; C2-N3-C4-C5 0°; O1-C2-C9-N10 -179°	0.000
2	O1-C2-N3-C4 0°; C2-N3-C4-C5 0°; O1-C2-C9-N10 0°	0.041
3	O1-C2-N3-C4 -1°; C2-N3-C4-C5 180°; O1-C2-C9-N10 -180°; hydrogen bond N3-H···N10 2.18 Å	0.251
4	O1-C2-N3-C4 -1°; C2-N3-C4-C5 -179°; O1-C2-C9-N10 -1°	0.305

**O=C(Nc1cocc1Cl)c1cnoc1C(=O)OCS[C@H]1CCCO1**

conformer	shape	ΔE (eV)
1	O1-C2-N3-C4 0°; C2-N3-C4-C5 0°; O1-C2-C10-C11 -3°; O13-C14-C15-O16 -174°; C14-C15-O17-C18 -173°; hydrogen bond N3-H···O16 1.84 Å	0.000
2	O1-C2-N3-C4 0°; C2-N3-C4-C5 -1°; O1-C2-C10-C11 2°; O13-C14-C15-O16 176°; C14-C15-O17-C18 173°; hydrogen bond N3-H···O16 1.84 Å	0.035
3	O1-C2-N3-C4 2°; C2-N3-C4-C5 10°; O1-C2-C10-C11 54°; O13-C14-C15-O16 1°; C14-C15-O17-C18 -169°; hydrogen bond N3-H···O24 1.91 Å	0.054
4	O1-C2-N3-C4 -6°; C2-N3-C4-C5 0°; O1-C2-C10-C11 -25°; O13-C14-C15-O16 6°; C14-C15-O17-C18 -171°	0.079
5	O1-C2-N3-C4 -2°; C2-N3-C4-C5 3°; O1-C2-C10-C11 -2°; O13-C14-C15-O16 -170°; C14-C15-O17-C18 176°; hydrogen bond N3-H···O16 1.83 Å	0.081

**O=C(Nc1cocn1)[C@]1(OC(F)(F)F)CCCSCC1**

conformer	shape	ΔE (eV)
1	O1-C2-N3-C4 1°; C2-N3-C4-C5 -1°; O1-C2-C9-O10 -154°; C2-C9-O10-C11 78°; C9-O10-C11-F12 84°	0.000
2	O1-C2-N3-C4 2°; C2-N3-C4-C5 -2°; O1-C2-C9-O10 -146°; C2-C9-O10-C11 75°; C9-O10-C11-F12 -160°	0.007
3	O1-C2-N3-C4 1°; C2-N3-C4-C5 1°; O1-C2-C9-O10 -159°; C2-C9-O10-C11 80°; C9-O10-C11-F12 -159°	0.008
4	O1-C2-N3-C4 1°; C2-N3-C4-C5 0°; O1-C2-C9-O10 -160°; C2-C9-O10-C11 82°; C9-O10-C11-F12 -163°	0.010
5	O1-C2-N3-C4 0°; C2-N3-C4-C5 -2°; O1-C2-C9-O10 -154°; C2-C9-O10-C11 162°; C9-O10-C11-F12 -79°	0.079

**O=C(Nc1cocn1)[C@H]1CCCOC1**

conformer	shape	ΔE (eV)
1	O1-C2-N3-C4 0°; C2-N3-C4-C5 -1°; O1-C2-C9-C10 -57°; C2 on C9 equatorial	0.000
2	O1-C2-N3-C4 0°; C2-N3-C4-C5 0°; O1-C2-C9-C10 121°; C2 on C9 equatorial	0.078
3	O1-C2-N3-C4 -1°; C2-N3-C4-C5 1°; O1-C2-C9-C10 101°; hydrogen bond N3-H···O13 2.14 Å	0.166

**O=C(Nc1cocn1)N[C@H]1CCC[C@H]2SCS[C@H]21**

conformer	shape	ΔE (eV)
1	O1-C2-N3-C4 -1°; C2-N3-C4-C5 2°; O1-C2-N9-C10 -12°; C2-N9-C10-C11 161°; N9 on C10 equatorial; S15 on C14 equatorial; S17 on C18 axial	0.000
2	O1-C2-N3-C4 2°; C2-N3-C4-C5 -5°; O1-C2-N9-C10 11°; C2-N9-C10-C11 78°; N9 on C10 equatorial; S15 on C14 equatorial; S17 on C18 axial	0.020
3	O1-C2-N3-C4 168°; C2-N3-C4-C5 -153°; O1-C2-N9-C10 8°; C2-N9-C10-C11 87°; N9 on C10 equatorial; S15 on C14 equatorial; S17 on C18 axial; hydrogen bond N9-H···N8 1.99 Å	0.054
4	O1-C2-N3-C4 -168°; C2-N3-C4-C5 14°; O1-C2-N9-C10 -10°; C2-N9-C10-C11 162°; N9 on C10 equatorial; S15 on C14 equatorial; S17 on C18 axial	0.099
5	O1-C2-N3-C4 -167°; C2-N3-C4-C5 9°; O1-C2-N9-C10 -5°; C2-N9-C10-C11 78°; N9 on C10 equatorial; S15 on C14 equatorial; S17 on C18 axial	0.126

**O=C(Nc1cocn1)N[C@H]1CCC[C@H]2SCS[C@@H]21**

conformer	shape	ΔE (eV)
1	O1-C2-N3-C4 -2°; C2-N3-C4-C5 4°; O1-C2-N9-C10 -10°; C2-N9-C10-C11 81°; N9 on C10 equatorial; S15 on C14 equatorial; S17 on C18 equatorial	0.000
2	O1-C2-N3-C4 3°; C2-N3-C4-C5 -5°; O1-C2-N9-C10 8°; C2-N9-C10-C11 76°; N9 on C10 equatorial; S15 on C14 equatorial; S17 on C18 equatorial	0.002
3	O1-C2-N3-C4 162°; C2-N3-C4-C5 -147°; O1-C2-N9-C10 0°; C2-N9-C10-C11 81°; N9 on C10 equatorial; S15 on C14 equatorial; S17 on C18 equatorial; hydrogen bond N9-H···N8 2.00 Å	0.011
4	O1-C2-N3-C4 3°; C2-N3-C4-C5 -6°; O1-C2-N9-C10 10°; C2-N9-C10-C11 -69°; N9 on C10 equatorial; S15 on C14 equatorial; S17 on C18 equatorial	0.039
5	O1-C2-N3-C4 163°; C2-N3-C4-C5 -11°; O1-C2-N9-C10 5°; C2-N9-C10-C11 76°; N9 on C10 equatorial; S15 on C14 equatorial; S17 on C18 equatorial	0.057